**Electron affinities of radicals (calculated, isolated molecules, 298.15 K, from a machine-learned potential, ±0.02 eV)**

radical: anion; electron affinity (eV)
- C=CC=N[CH]C(=O)O: C=CC=N[CH-]C(=O)O; 2.186
- NC1COC(C[O])C1: NC1COC(C[O-])C1; 2.334
- CCN=C[CH]C#N: CCN=C[CH-]C#N; 2.358
- COC(=O)CC(F)C[O]: COC(=O)CC(F)C[O-]; 2.380
- COC(=O)[CH]C(F)CO: COC(=O)[CH-]C(F)CO; 2.430
- C=CC=NCC([O])=O: C=CC=NCC(=O)[O-]; 3.641